Conformers (calculated, isolated molecules, atoms numbered as in the SMILES, hydrogens last, ±0.4 kJ/mol)

C=C[C@H]1CS[C@H](CB(O)O)C[C@@H](F)[C@@H]1NC

conformer,shape,relative energy (kJ/mol)
1,C1-C2-C3-C4 99°; S5-C6-C7-B8 171°; C6-C7-B8-O9 159°; C7-B8-O9-H26 -3°; C7-B8-O10-H27 -177°,0.00
2,C1-C2-C3-C4 -3°; S5-C6-C7-B8 63°; C6-C7-B8-O9 43°; C7-B8-O9-H26 -180°; C7-B8-O10-H27 -178°,15.57
3,C1-C2-C3-C4 111°; S5-C6-C7-B8 69°; C6-C7-B8-O9 -103°; C7-B8-O9-H26 6°; C7-B8-O10-H27 4°,18.61
4,C1-C2-C3-C4 -4°; S5-C6-C7-B8 57°; C6-C7-B8-O9 29°; C7-B8-O9-H26 -179°; C7-B8-O10-H27 -177°,20.88
5,C1-C2-C3-C4 116°; S5-C6-C7-B8 56°; C6-C7-B8-O9 -155°; C7-B8-O9-H26 -177°; C7-B8-O10-H27 -179°,24.05

C=C[C@H]1CS[C@@H](CB(O)O)C[C@H](F)[C@@H]1NC

conformer,shape,relative energy (kJ/mol)
1,C1-C2-C3-C4 109°; S5-C6-C7-B8 -169°; C6-C7-B8-O9 20°; C7-B8-O9-H26 177°; C7-B8-O10-H27 2°,0.00
2,C1-C2-C3-C4 3°; S5-C6-C7-B8 -66°; C6-C7-B8-O9 -51°; C7-B8-O9-H26 1°; C7-B8-O10-H27 -5°,3.34
3,C1-C2-C3-C4 -115°; S5-C6-C7-B8 -171°; C6-C7-B8-O9 -154°; C7-B8-O9-H26 3°; C7-B8-O10-H27 -1°,4.15
4,C1-C2-C3-C4 -114°; S5-C6-C7-B8 -64°; C6-C7-B8-O9 133°; C7-B8-O9-H26 -5°; C7-B8-O10-H27 3°,5.39
5,C1-C2-C3-C4 -98°; S5-C6-C7-B8 -65°; C6-C7-B8-O9 -44°; C7-B8-O9-H26 180°; C7-B8-O10-H27 178°,13.69